Geometry and vibrations (computed, gas phase, Å, at the energy minimum)

C=C[C@H]1CC(=O)N1, C5H7NO

14
C=C[C@H]1CC(=O)N1
H 0.549 2.964 1.447
H -1.945 -1.195 -0.549
C -0.096 -0.256 0.317
H 0.689 1.588 -0.574
N 0.896 -1.166 -0.270
C -1.039 -0.675 -0.845
H 1.826 -1.426 0.012
O 0.274 -2.389 -2.186
H -0.110 1.518 2.389
C 0.318 1.174 0.358
C 0.103 -1.597 -1.300
H -1.271 0.118 -1.551
H -0.444 -0.584 1.297
C 0.250 1.927 1.454

Vibrational wavenumbers, cm⁻¹: 52, 96, 300, 314, 385, 433, 482, 551, 684, 763, 816, 949, 961, 962, 998, 1018, 1048, 1095, 1186, 1199, 1227, 1276, 1314, 1353, 1386, 1462, 1472, 1695, 1858, 3065, 3098, 3146, 3155, 3164, 3242, 3623
Zero-point energy: 71.2 kcal/mol
Entropy at 298.15 K (vibrations below 60 cm^-1 counted as 60): 344.7 J/(mol K)
Rotational constants (GHz): 9.399, 1.502, 1.406

C=C[C@H]1NC(=O)[C@@H]1[C@H]1CO1, C7H9NO2

19
C=C[C@H]1NC(=O)[C@@H]1[C@H]1CO1
O -2.632 -0.573 0.657
H 0.995 -1.863 2.476
C 1.748 -0.733 0.866
C 1.812 -1.276 2.080
O 0.230 1.998 -1.849
H -1.275 2.932 -0.668
H -0.924 0.263 -2.222
H -0.146 1.137 0.633
C -0.393 0.367 -0.096
N -0.547 -1.649 0.421
H -0.645 -2.626 0.641
C 0.583 -0.853 -0.057
C -1.131 2.342 -1.564
C -0.667 0.964 -1.434
H 0.914 -1.142 -1.057
H -1.719 2.627 -2.426
H 2.680 -1.140 2.706
H 2.576 -0.144 0.488
C -1.459 -0.631 0.403

Vibrational wavenumbers, cm⁻¹: 50, 59, 88, 132, 194, 243, 296, 351, 393, 433, 527, 614, 650, 677, 750, 859, 872, 916, 946, 954, 964, 1006, 1023, 1058, 1097, 1117, 1149, 1159, 1175, 1182, 1210, 1252, 1286, 1294, 1322, 1382, 1398, 1454, 1464, 1536, 1694, 1854, 3050, 3107, 3120, 3129, 3153, 3166, 3217, 3248, 3624
Zero-point energy: 95.6 kcal/mol
Entropy at 298.15 K (vibrations below 60 cm^-1 counted as 60): 410.1 J/(mol K)
Rotational constants (GHz): 1.943, 1.026, 0.739